**Conformers of CC[C@@H]1N[C@@H]1CCl (computed, isolated molecules, atoms numbered as in the SMILES, hydrogens last, ±0.1 kcal/mol)**

{"conformer": "1", "shape": "C1-C2-C3-N4 166°; N4-C5-C6-Cl7 -160°", "energy_above_the_lowest_kcal_per_mol": 0.00}
{"conformer": "2", "shape": "C1-C2-C3-N4 -79°; N4-C5-C6-Cl7 -157°", "energy_above_the_lowest_kcal_per_mol": 0.25}
{"conformer": "3", "shape": "C1-C2-C3-N4 157°; N4-C5-C6-Cl7 72°", "energy_above_the_lowest_kcal_per_mol": 0.61}
{"conformer": "4", "shape": "C1-C2-C3-N4 -80°; N4-C5-C6-Cl7 74°", "energy_above_the_lowest_kcal_per_mol": 0.83}
{"conformer": "5", "shape": "C1-C2-C3-N4 -77°; N4-C5-C6-Cl7 3°", "energy_above_the_lowest_kcal_per_mol": 2.19}